Calculated bonds broken and formed (gas phase, 298.15 K, bond dissociation enthalpies in kcal/mol, from a machine-learned potential, ±0.5 kcal/mol)

CC#CC(CC(=O)O)N=O + F → CC#CF + O=NCCC(=O)O; broken C-C in CC#CC(CC(=O)O)N=O 92.9, F-H in F 136.3; formed C-F in CC#CF 128.6, C-H in O=NCCC(=O)O 70.8; ΔH 229.2 - 199.4 = 29.8 kcal/mol

CC#CCCN=O + S → CS + C#CCCN=O; broken C-C in CC#CCCN=O 125.7, S-H in S 90.9; formed C-S in CS 74.4, C-H in C#CCCN=O 133.5; ΔH 216.6 - 207.9 = 8.7 kcal/mol

CC(=O)C(C)N=O + F → CC(=O)F + CCN=O; broken C-C in CC(=O)C(C)N=O 50.0, F-H in F 136.3; formed C-F in CC(=O)F 121.7, C-H in CCN=O 69.3; ΔH 186.3 - 191.0 = -4.7 kcal/mol